**Conformers (calculated, gas phase, atoms numbered as in the SMILES, hydrogens last, from a machine-learned potential, ±0.004 eV)**

C[C@@H]1NCC[C@@H](NC(=O)[C@@H](C(F)F)C(F)(F)F)S1:

{"conformer": "1", "shape": "C5-C6-N7-C8 -72°; C6-N7-C8-O9 3°; N7-C8-C10-C11 132°; C8-C10-C11-F12 178°; C8-C10-C14-F15 -74°; C1 on C2 equatorial; N7 on C6 axial", "delta_e_ev": 0.000}
{"conformer": "2", "shape": "C5-C6-N7-C8 -73°; C6-N7-C8-O9 3°; N7-C8-C10-C11 -57°; C8-C10-C11-F12 -52°; C8-C10-C14-F15 -65°; C1 on C2 equatorial; N7 on C6 axial", "delta_e_ev": 0.013}
{"conformer": "3", "shape": "C5-C6-N7-C8 -126°; C6-N7-C8-O9 0°; N7-C8-C10-C11 -178°; C8-C10-C11-F12 84°; C8-C10-C14-F15 -45°; C1 on C2 axial; N7 on C6 equatorial", "delta_e_ev": 0.166}
{"conformer": "4", "shape": "C5-C6-N7-C8 -92°; C6-N7-C8-O9 -1°; N7-C8-C10-C11 -100°; C8-C10-C11-F12 66°; C8-C10-C14-F15 53°; C1 on C2 axial; N7 on C6 equatorial", "delta_e_ev": 0.176}

C[C@@H]1NCC[C@H](NC(=O)[C@@H](C(F)F)C(F)(F)F)S1:

{"conformer": "1", "shape": "C5-C6-N7-C8 110°; C6-N7-C8-O9 -3°; N7-C8-C10-C11 130°; C8-C10-C11-F12 178°; C8-C10-C14-F15 46°; C1 on C2 equatorial; N7 on C6 equatorial", "delta_e_ev": 0.000}
{"conformer": "2", "shape": "C5-C6-N7-C8 91°; C6-N7-C8-O9 0°; N7-C8-C10-C11 128°; C8-C10-C11-F12 179°; C8-C10-C14-F15 165°; C1 on C2 equatorial; N7 on C6 equatorial", "delta_e_ev": 0.000}
{"conformer": "3", "shape": "C5-C6-N7-C8 135°; C6-N7-C8-O9 -4°; N7-C8-C10-C11 -84°; C8-C10-C11-F12 -171°; C8-C10-C14-F15 170°; C1 on C2 equatorial; N7 on C6 equatorial", "delta_e_ev": 0.041}
{"conformer": "4", "shape": "C5-C6-N7-C8 156°; C6-N7-C8-O9 179°; N7-C8-C10-C11 143°; C8-C10-C11-F12 -66°; C8-C10-C14-F15 -73°; C1 on C2 equatorial; N7 on C6 equatorial", "delta_e_ev": 0.065}
{"conformer": "5", "shape": "C5-C6-N7-C8 92°; C6-N7-C8-O9 -2°; N7-C8-C10-C11 -173°; C8-C10-C11-F12 84°; C8-C10-C14-F15 -169°; C1 on C2 equatorial; N7 on C6 equatorial", "delta_e_ev": 0.070}

C[C@@H]1NCC[C@@H](Sc2cnc(B(O)O)c(N)n2)[C@@H]1CO:

{"conformer": "1", "shape": "C5-C6-S7-C8 -130°; C6-S7-C8-C9 159°; N10-C11-B12-O13 178°; C11-B12-O13-H32 -179°; C11-B12-O14-H33 0°; C1 on C2 axial; S7 on C6 equatorial; C19 on C18 equatorial; hydrogen bond O14-H···N10 2.25 Å; hydrogen bond N16-H···O13 2.08 Å; hydrogen bond O20-H···N17 1.85 Å", "delta_e_ev": 0.000}
{"conformer": "2", "shape": "C5-C6-S7-C8 -80°; C6-S7-C8-C9 180°; N10-C11-B12-O13 -1°; C11-B12-O13-H32 0°; C11-B12-O14-H33 -180°; C1 on C2 equatorial; S7 on C6 axial; C19 on C18 axial; hydrogen bond O13-H···N10 2.24 Å; hydrogen bond N16-H···O14 2.09 Å", "delta_e_ev": 0.153}
{"conformer": "3", "shape": "C5-C6-S7-C8 -75°; C6-S7-C8-C9 172°; N10-C11-B12-O13 179°; C11-B12-O13-H32 -180°; C11-B12-O14-H33 0°; C1 on C2 axial; S7 on C6 equatorial; C19 on C18 equatorial; hydrogen bond O14-H···N10 2.25 Å; hydrogen bond N16-H···O13 2.09 Å", "delta_e_ev": 0.166}
{"conformer": "4", "shape": "C5-C6-S7-C8 -80°; C6-S7-C8-C9 177°; N10-C11-B12-O13 -1°; C11-B12-O13-H32 0°; C11-B12-O14-H33 -179°; hydrogen bond O13-H···N10 2.24 Å; hydrogen bond N16-H···O14 2.09 Å", "delta_e_ev": 0.235}
{"conformer": "5", "shape": "C5-C6-S7-C8 -74°; C6-S7-C8-C9 -8°; N10-C11-B12-O13 1°; C11-B12-O13-H32 0°; C11-B12-O14-H33 180°; C1 on C2 axial; S7 on C6 equatorial; C19 on C18 equatorial; hydrogen bond O13-H···N10 2.24 Å; hydrogen bond N16-H···O14 2.09 Å", "delta_e_ev": 0.250}

C[C@@H]1NCC[C@@H]1C=O:

{"conformer": "1", "shape": "C5-C6-C7-O8 128°", "delta_e_ev": 0.000}
{"conformer": "2", "shape": "C5-C6-C7-O8 -3°", "delta_e_ev": 0.056}
{"conformer": "3", "shape": "C5-C6-C7-O8 131°", "delta_e_ev": 0.086}